Computed reaction enthalpies from bond strengths (gas phase, 298.15 K, bond dissociation enthalpies in kcal/mol, ±0.5 kcal/mol)

CC=Cc1cccs1 + hydrogen sulfide (S) -> 2-mercaptothiophene (Sc1cccs1) + propene (C=CC); broken C-C in CC=Cc1cccs1 122.7, S-H in hydrogen sulfide (S) 90.9; formed C-S in 2-mercaptothiophene (Sc1cccs1) 91.9, C-H in propene (C=CC) 111.2; ΔH 213.6 - 203.1 = 10.5 kcal/mol